**Conformers (computed, isolated molecules, atoms numbered as in the SMILES, hydrogens last, from a machine-learned potential, ±0.4 kJ/mol)**

CCO[C@@H]1CC[C@H](S(N)(=O)=O)C[C@@H]1N:

| conformer | shape | relative energy (kJ/mol) |
| --- | --- | --- |
| 1 | C1-C2-O3-C4 179°; C2-O3-C4-C5 -83°; C6-C7-S8-N9 175°; C7-S8-N9-H26 -119°; C12-C13-N14-H31 -64°; O3 on C4 axial; S8 on C7 equatorial; N14 on C13 equatorial | 0.00 |
| 2 | C1-C2-O3-C4 -176°; C2-O3-C4-C5 -76°; C6-C7-S8-N9 62°; C7-S8-N9-H26 118°; C12-C13-N14-H31 172°; O3 on C4 axial; S8 on C7 equatorial; N14 on C13 equatorial | 2.83 |
| 3 | C1-C2-O3-C4 73°; C2-O3-C4-C5 -114°; C6-C7-S8-N9 176°; C7-S8-N9-H26 117°; C12-C13-N14-H31 -59°; O3 on C4 axial; S8 on C7 equatorial; N14 on C13 equatorial | 5.69 |
| 4 | C1-C2-O3-C4 177°; C2-O3-C4-C5 -144°; C6-C7-S8-N9 -63°; C7-S8-N9-H26 -117°; C12-C13-N14-H31 53°; O3 on C4 axial; S8 on C7 equatorial; N14 on C13 equatorial | 9.02 |

CCO[C@@H]1CC[C@@H](S)[C@H]1CO:

| conformer | shape | relative energy (kJ/mol) |
| --- | --- | --- |
| 1 | C1-C2-O3-C4 -178°; C2-O3-C4-C5 -78°; C6-C7-S8-H23 -68°; C7-C9-C10-O11 -55°; C9-C10-O11-H27 74° | 0.00 |
| 2 | C1-C2-O3-C4 177°; C2-O3-C4-C5 -170°; C6-C7-S8-H23 50°; C7-C9-C10-O11 -80°; C9-C10-O11-H27 60° | 1.84 |
| 3 | C1-C2-O3-C4 -175°; C2-O3-C4-C5 -72°; C6-C7-S8-H23 50°; C7-C9-C10-O11 -170°; C9-C10-O11-H27 -37°; hydrogen bond O11-H···O3 2.07 Å | 1.96 |
| 4 | C1-C2-O3-C4 -79°; C2-O3-C4-C5 -74°; C6-C7-S8-H23 -57°; C7-C9-C10-O11 -172°; C9-C10-O11-H27 -32°; hydrogen bond O11-H···O3 2.05 Å | 4.19 |
| 5 | C1-C2-O3-C4 178°; C2-O3-C4-C5 -165°; C6-C7-S8-H23 54°; C7-C9-C10-O11 56°; C9-C10-O11-H27 179° | 4.79 |

CCO[C@@H]1CC[C@H](S)[C@@H]1CO:

| conformer | shape | relative energy (kJ/mol) |
| --- | --- | --- |
| 1 | C1-C2-O3-C4 178°; C2-O3-C4-C5 -83°; C6-C7-S8-H23 -64°; C7-C9-C10-O11 -54°; C9-C10-O11-H27 -65°; hydrogen bond O11-H···O3 1.95 Å | 0.00 |
| 2 | C1-C2-O3-C4 180°; C2-O3-C4-C5 -84°; C6-C7-S8-H23 -61°; C7-C9-C10-O11 171°; C9-C10-O11-H27 173° | 8.30 |
| 3 | C1-C2-O3-C4 -174°; C2-O3-C4-C5 -71°; C6-C7-S8-H23 -76°; C7-C9-C10-O11 -71°; C9-C10-O11-H27 -68°; hydrogen bond O11-H···O3 2.02 Å | 9.81 |
| 4 | C1-C2-O3-C4 177°; C2-O3-C4-C5 -172°; C6-C7-S8-H23 -45°; C7-C9-C10-O11 87°; C9-C10-O11-H27 -53° | 10.77 |
| 5 | C1-C2-O3-C4 -179°; C2-O3-C4-C5 -79°; C6-C7-S8-H23 167°; C7-C9-C10-O11 -178°; C9-C10-O11-H27 73°; hydrogen bond O11-H···O3 2.20 Å | 11.44 |